Bond strengths, calculated (gas phase, 298.15 K, machine-learned potential, ±0.02 eV):

C=Cc1ccc(F)o1:

{"bond": "C-H", "radicals_formed": "C=[C]c1ccc(F)o1 + hydrogen atom ([H])", "bond_dissociation_enthalpy_ev": 4.547}
{"bond": "C-H", "radicals_formed": "[CH]=Cc1ccc(F)o1 + hydrogen atom ([H])", "bond_dissociation_enthalpy_ev": 4.901}
{"bond": "C-H", "radicals_formed": "C=Cc1[c]cc(F)o1 + hydrogen atom ([H])", "bond_dissociation_enthalpy_ev": 5.205}
{"bond": "C-H", "radicals_formed": "C=Cc1c[c]c(F)o1 + hydrogen atom ([H])", "bond_dissociation_enthalpy_ev": 5.288}
{"bond": "C-C", "radicals_formed": "vinyl radical ([CH]=C) + Fc1cc[c]o1", "bond_dissociation_enthalpy_ev": 5.530}
{"bond": "C-F", "radicals_formed": "C=Cc1cc[c]o1 + fluorine atom ([F])", "bond_dissociation_enthalpy_ev": 5.667}

COC(=O)OCSC:

{"bond": "C-S", "radicals_formed": "[CH2]OC(=O)OC + C[S]", "bond_dissociation_enthalpy_ev": 3.112}
{"bond": "C-S", "radicals_formed": "COC(=O)OC[S] + methyl radical ([CH3])", "bond_dissociation_enthalpy_ev": 3.163}
{"bond": "C-O", "radicals_formed": "COC([O])=O + [CH2]SC", "bond_dissociation_enthalpy_ev": 3.496}
{"bond": "C-O", "radicals_formed": "methyl radical ([CH3]) + CSCOC([O])=O", "bond_dissociation_enthalpy_ev": 3.789}
{"bond": "C-H", "radicals_formed": "COC(=O)O[CH]SC + hydrogen atom ([H])", "bond_dissociation_enthalpy_ev": 4.084}
{"bond": "C-H", "radicals_formed": "[CH2]SCOC(=O)OC + hydrogen atom ([H])", "bond_dissociation_enthalpy_ev": 4.139}
{"bond": "C-O", "radicals_formed": "CO[C]=O + CSC[O]", "bond_dissociation_enthalpy_ev": 4.285}
{"bond": "C-H", "radicals_formed": "[CH2]OC(=O)OCSC + hydrogen atom ([H])", "bond_dissociation_enthalpy_ev": 4.334}
{"bond": "C-O", "radicals_formed": "methoxy radical (C[O]) + CSCO[C]=O", "bond_dissociation_enthalpy_ev": 4.407}

CC(C)(C)N(CC#N)C(=O)O:

{"bond": "C-N", "radicals_formed": "CC(C)(C)[N]C(=O)O + [CH2]C#N", "bond_dissociation_enthalpy_ev": 3.342}
{"bond": "C-C", "radicals_formed": "methyl radical ([CH3]) + C[C](C)N(CC#N)C(=O)O", "bond_dissociation_enthalpy_ev": 3.598}
{"bond": "C-N", "radicals_formed": "tert-butyl radical (C[C](C)C) + N#CC[N]C(=O)O", "bond_dissociation_enthalpy_ev": 3.864}
{"bond": "C-H", "radicals_formed": "CC(C)(C)N([CH]C#N)C(=O)O + hydrogen atom ([H])", "bond_dissociation_enthalpy_ev": 3.874}
{"bond": "C-N", "radicals_formed": "CC(C)(C)[N]CC#N + O=[C]O", "bond_dissociation_enthalpy_ev": 4.064}
{"bond": "C-H", "radicals_formed": "[CH2]C(C)(C)N(CC#N)C(=O)O + hydrogen atom ([H])", "bond_dissociation_enthalpy_ev": 4.462}
{"bond": "C-O", "radicals_formed": "CC(C)(C)N([C]=O)CC#N + hydroxyl radical ([OH])", "bond_dissociation_enthalpy_ev": 4.585}
{"bond": "O-H", "radicals_formed": "CC(C)(C)N(CC#N)C([O])=O + hydrogen atom ([H])", "bond_dissociation_enthalpy_ev": 4.686}
{"bond": "C-C", "radicals_formed": "[CH2]N(C(=O)O)C(C)(C)C + [C]#N", "bond_dissociation_enthalpy_ev": 4.807}

Cc1cc(-c2ccc(C#N)cc2)n[nH]1:

{"bond": "C-H", "radicals_formed": "[CH2]c1cc(-c2ccc(C#N)cc2)n[nH]1 + hydrogen atom ([H])", "bond_dissociation_enthalpy_ev": 3.906}
{"bond": "N-H", "radicals_formed": "CC1=CC(c2ccc(C#N)cc2)=N[N]1 + hydrogen atom ([H])", "bond_dissociation_enthalpy_ev": 4.362}
{"bond": "C-C", "radicals_formed": "methyl radical ([CH3]) + N#Cc1ccc(-c2c[c][nH]n2)cc1", "bond_dissociation_enthalpy_ev": 4.853}
{"bond": "C-H", "radicals_formed": "Cc1cc(-c2[c]cc(C#N)cc2)n[nH]1 + hydrogen atom ([H])", "bond_dissociation_enthalpy_ev": 4.900}
{"bond": "C-H", "radicals_formed": "Cc1cc(-c2c[c]c(C#N)cc2)n[nH]1 + hydrogen atom ([H])", "bond_dissociation_enthalpy_ev": 4.954}
{"bond": "C-H", "radicals_formed": "Cc1[c]c(-c2ccc(C#N)cc2)n[nH]1 + hydrogen atom ([H])", "bond_dissociation_enthalpy_ev": 5.208}
{"bond": "C-C", "radicals_formed": "Cc1c[c]n[nH]1 + N#Cc1cc[c]cc1", "bond_dissociation_enthalpy_ev": 5.436}
{"bond": "C-C", "radicals_formed": "Cc1cc(-c2cc[c]cc2)n[nH]1 + [C]#N", "bond_dissociation_enthalpy_ev": 5.845}

CC(=O)Nc1ccnc(N)n1:

{"bond": "C-C", "radicals_formed": "methyl radical ([CH3]) + Nc1nccc(N[C]=O)n1", "bond_dissociation_enthalpy_ev": 3.850}
{"bond": "C-N", "radicals_formed": "acetyl radical (C[C]=O) + [NH]c1ccnc(N)n1", "bond_dissociation_enthalpy_ev": 3.924}
{"bond": "C-H", "radicals_formed": "[CH2]C(=O)Nc1ccnc(N)n1 + hydrogen atom ([H])", "bond_dissociation_enthalpy_ev": 4.248}
{"bond": "N-H", "radicals_formed": "CC(=O)Nc1ccnc([NH])n1 + hydrogen atom ([H])", "bond_dissociation_enthalpy_ev": 4.488}
{"bond": "N-H", "radicals_formed": "CC(=O)[N]c1ccnc(N)n1 + hydrogen atom ([H])", "bond_dissociation_enthalpy_ev": 4.556}
{"bond": "C-H", "radicals_formed": "CC(=O)Nc1c[c]nc(N)n1 + hydrogen atom ([H])", "bond_dissociation_enthalpy_ev": 4.661}
{"bond": "C-N", "radicals_formed": "CC(=O)Nc1ccn[c]n1 + amino radical ([NH2])", "bond_dissociation_enthalpy_ev": 4.815}
{"bond": "C-N", "radicals_formed": "CC([NH])=O + Nc1n[c]ccn1", "bond_dissociation_enthalpy_ev": 4.823}
{"bond": "C-H", "radicals_formed": "CC(=O)Nc1[c]cnc(N)n1 + hydrogen atom ([H])", "bond_dissociation_enthalpy_ev": 5.055}

CP(C)C=COCC(N)=O:

{"bond": "C-O", "radicals_formed": "CP(C)C=C[O] + [CH2]C(N)=O", "bond_dissociation_enthalpy_ev": 2.502}
{"bond": "C-P", "radicals_formed": "methyl radical ([CH3]) + C[P]C=COCC(N)=O", "bond_dissociation_enthalpy_ev": 3.080}
{"bond": "C-C", "radicals_formed": "[CH2]OC=CP(C)C + N[C]=O", "bond_dissociation_enthalpy_ev": 3.743}
{"bond": "C-P", "radicals_formed": "C[P]C + [CH]=COCC(N)=O", "bond_dissociation_enthalpy_ev": 3.802}
{"bond": "C-H", "radicals_formed": "CP(C)C=CO[CH]C(N)=O + hydrogen atom ([H])", "bond_dissociation_enthalpy_ev": 3.991}
{"bond": "C-H", "radicals_formed": "[CH2]P(C)C=COCC(N)=O + hydrogen atom ([H])", "bond_dissociation_enthalpy_ev": 4.259}
{"bond": "C-O", "radicals_formed": "[CH]=CP(C)C + NC(=O)C[O]", "bond_dissociation_enthalpy_ev": 4.353}
{"bond": "C-N", "radicals_formed": "CP(C)C=COC[C]=O + amino radical ([NH2])", "bond_dissociation_enthalpy_ev": 4.413}
{"bond": "C-H", "radicals_formed": "CP(C)[C]=COCC(N)=O + hydrogen atom ([H])", "bond_dissociation_enthalpy_ev": 4.435}
{"bond": "C-H", "radicals_formed": "CP(C)C=[C]OCC(N)=O + hydrogen atom ([H])", "bond_dissociation_enthalpy_ev": 4.682}
{"bond": "N-H", "radicals_formed": "CP(C)C=COCC([NH])=O + hydrogen atom ([H])", "bond_dissociation_enthalpy_ev": 5.001}

C1CCc2nc(SC3CNCC4CCNC43)nnc2C1:

{"bond": "C-S", "radicals_formed": "[S]c1nnc2c(n1)CCCC2 + [CH]1CNCC2CCNC12", "bond_dissociation_enthalpy_ev": 3.412}
{"bond": "C-H", "radicals_formed": "[CH]1CCCc2nnc(SC3CNCC4CCNC43)nc21 + hydrogen atom ([H])", "bond_dissociation_enthalpy_ev": 3.765}
{"bond": "C-S", "radicals_formed": "[c]1nnc2c(n1)CCCC2 + [S]C1CNCC2CCNC12", "bond_dissociation_enthalpy_ev": 3.790}
{"bond": "C-H", "radicals_formed": "[CH]1CCCc2nc(SC3CNCC4CCNC43)nnc21 + hydrogen atom ([H])", "bond_dissociation_enthalpy_ev": 3.811}
{"bond": "C-H", "radicals_formed": "[CH]1CC2CNCC(Sc3nnc4c(n3)CCCC4)C2N1 + hydrogen atom ([H])", "bond_dissociation_enthalpy_ev": 3.918}
{"bond": "C-H", "radicals_formed": "C1CCc2nc(SC3CNCC4CCN[C]43)nnc2C1 + hydrogen atom ([H])", "bond_dissociation_enthalpy_ev": 3.958}
{"bond": "N-H", "radicals_formed": "C1CCc2nc(SC3CNCC4CC[N]C43)nnc2C1 + hydrogen atom ([H])", "bond_dissociation_enthalpy_ev": 3.992}
{"bond": "C-H", "radicals_formed": "[CH]1NCC2CCNC2C1Sc1nnc2c(n1)CCCC2 + hydrogen atom ([H])", "bond_dissociation_enthalpy_ev": 4.008}
{"bond": "C-H", "radicals_formed": "[CH]1NCC(Sc2nnc3c(n2)CCCC3)C2NCCC12 + hydrogen atom ([H])", "bond_dissociation_enthalpy_ev": 4.049}
{"bond": "C-H", "radicals_formed": "C1CCc2nc(S[C]3CNCC4CCNC34)nnc2C1 + hydrogen atom ([H])", "bond_dissociation_enthalpy_ev": 4.092}
{"bond": "N-H", "radicals_formed": "C1CCc2nc(SC3C[N]CC4CCNC43)nnc2C1 + hydrogen atom ([H])", "bond_dissociation_enthalpy_ev": 4.112}
{"bond": "C-H", "radicals_formed": "C1CCc2nc(SC3CNC[C]4CCNC43)nnc2C1 + hydrogen atom ([H])", "bond_dissociation_enthalpy_ev": 4.203}
{"bond": "C-H", "radicals_formed": "[CH]1CNC2C1CNCC2Sc1nnc2c(n1)CCCC2 + hydrogen atom ([H])", "bond_dissociation_enthalpy_ev": 4.234}
{"bond": "C-H", "radicals_formed": "[CH]1CCc2nnc(SC3CNCC4CCNC43)nc2C1 + hydrogen atom ([H])", "bond_dissociation_enthalpy_ev": 4.291}
{"bond": "C-H", "radicals_formed": "[CH]1CCc2nc(SC3CNCC4CCNC43)nnc2C1 + hydrogen atom ([H])", "bond_dissociation_enthalpy_ev": 4.300}

CC(=O)OCN=CCC#N:

{"bond": "C-N", "radicals_formed": "[CH2]OC(C)=O + [N]=CCC#N", "bond_dissociation_enthalpy_ev": 3.381}
{"bond": "C-O", "radicals_formed": "CC([O])=O + [CH2]N=CCC#N", "bond_dissociation_enthalpy_ev": 3.397}
{"bond": "C-C", "radicals_formed": "[CH]=NCOC(C)=O + [CH2]C#N", "bond_dissociation_enthalpy_ev": 3.609}
{"bond": "C-H", "radicals_formed": "CC(=O)O[CH]N=CCC#N + hydrogen atom ([H])", "bond_dissociation_enthalpy_ev": 3.640}
{"bond": "C-H", "radicals_formed": "CC(=O)OCN=C[CH]C#N + hydrogen atom ([H])", "bond_dissociation_enthalpy_ev": 3.672}
{"bond": "C-C", "radicals_formed": "methyl radical ([CH3]) + N#CCC=NCO[C]=O", "bond_dissociation_enthalpy_ev": 4.108}
{"bond": "C-O", "radicals_formed": "acetyl radical (C[C]=O) + N#CCC=NC[O]", "bond_dissociation_enthalpy_ev": 4.240}
{"bond": "C-H", "radicals_formed": "[CH2]C(=O)OCN=CCC#N + hydrogen atom ([H])", "bond_dissociation_enthalpy_ev": 4.275}
{"bond": "C-H", "radicals_formed": "CC(=O)OCN=[C]CC#N + hydrogen atom ([H])", "bond_dissociation_enthalpy_ev": 4.340}
{"bond": "C-C", "radicals_formed": "[CH2]C=NCOC(C)=O + [C]#N", "bond_dissociation_enthalpy_ev": 4.695}